# Electron affinities of radicals, computed (gas phase, 298.15 K, ±0.5 kcal/mol)

radical: anion, electron affinity (kcal/mol)
Cc1ccc([NH])s1: Cc1ccc([NH-])s1, 31.0
Cc1ccc([O])s1: Cc1ccc([O-])s1, 43.8
[CH2]S(=O)(=O)c1ccc(C)s1: [CH2-]S(=O)(=O)c1ccc(C)s1, 54.9
Cc1ccc(C([NH])=O)s1: Cc1ccc(C([NH-])=O)s1, 70.8